# Computed proton affinities of SCC=CCl (isolated molecules, 298.15 K, machine-learned potential, ±0.4 kcal/mol)

{"ion_formed": "[SH2+]CC=CCl", "atom": "S", "proton_affinity_kcal_per_mol": 189.3}